Interaction energies (computed, isolated molecules, molecules kept rigid in the shapes that they have in contact, zero with the same shapes far apart, from a machine-learned potential, ±0.4 kJ/mol):

C=C(C)[C@@H]1CS1 and CC(=O)O (acetic acid), S···H

| distance (Å) | energy (kJ/mol) |
| --- | --- |
| 1.86 | -16.0 |
| 2.06 | -36.1 |
| 2.26 | -40.5 |
| 2.46 | -38.0 |
| 2.66 | -32.9 |
| 2.96 | -24.8 |
| 3.26 | -18.2 |
| 3.76 | -10.7 |
| 4.26 | -6.6 |
| 5.26 | -2.8 |
| 6.26 | -1.3 |
| 8.26 | -0.5 |

O=C/C=C/C=O and S (hydrogen sulfide), O···S

| distance (Å) | energy (kJ/mol) |
| --- | --- |
| 3.17 | -7.5 |
| 3.37 | -13.4 |
| 3.57 | -14.7 |
| 3.77 | -14.0 |
| 3.97 | -12.4 |
| 4.27 | -9.6 |
| 4.57 | -7.2 |
| 5.07 | -4.4 |
| 5.57 | -2.6 |
| 6.57 | -1.0 |
| 7.57 | -0.4 |
| 9.57 | 0.0 |